Calculated geometry (gas phase, Å, at the energy minimum)

**Cc1cc(C(F)(F)F)cc(C=O)c1NC(=O)c1nn[nH]n1, C11H8F3N5O2**

Rotational constants (GHz): 0.823, 0.140, 0.126

29
Cc1cc(C(F)(F)F)cc(C=O)c1NC(=O)c1nn[nH]n1
F 1.776 -2.893 3.888
C -0.123 -2.345 0.882
H 1.341 1.670 2.977
C 0.776 -3.195 3.054
H -0.525 -1.832 -2.112
F 1.109 -4.322 2.416
C -0.440 -1.335 -0.025
F -0.293 -3.480 3.812
H -1.778 -2.590 -1.108
C -0.213 2.350 -2.551
C 0.782 1.632 2.027
N 0.083 2.593 -3.821
N -0.348 1.044 -0.573
N -0.867 4.354 -2.838
C 0.779 -0.768 2.445
H -0.277 4.355 -4.793
H -1.883 -0.880 -1.542
C -0.091 -0.018 0.306
N -0.791 3.410 -1.940
N -0.344 3.834 -3.934
C 0.080 1.055 -1.875
C -1.199 -1.683 -1.271
O 0.449 2.659 1.473
H 1.235 -0.539 3.399
O 0.634 0.144 -2.446
C 0.483 0.265 1.562
H -0.469 1.956 -0.142
C 0.494 -2.077 2.096
H -0.381 -3.366 0.633

**O=C[C@H](O)/C=C/C(=O)C1CC1, C8H10O3**

Rotational constants (GHz): 3.110, 0.421, 0.408

21
O=C[C@H](O)/C=C/C(=O)C1CC1
C 3.434 0.434 0.620
H -3.383 -1.466 -1.798
H -0.915 -1.734 -0.823
O 1.452 -1.011 -0.924
C -2.683 -0.957 0.268
H 3.641 -0.601 0.392
C -3.545 -0.766 -0.965
H 3.935 0.848 1.481
C 3.113 1.329 -0.518
O -4.368 0.114 -1.022
H 3.106 0.891 -1.504
C -0.343 -0.079 0.308
C -1.240 -0.961 -0.134
H -2.927 -1.959 0.653
C 1.072 -0.155 -0.145
O -2.981 0.015 1.223
H 3.391 2.369 -0.454
H 1.581 1.587 1.084
C 1.998 0.866 0.398
H -0.634 0.694 1.006
H -3.704 0.541 0.853

**O=C[C@H](O)/C=C\C(=O)C1CC1, C8H10O3**

Rotational constants (GHz): 2.828, 0.513, 0.479

21
O=C[C@H](O)/C=C\C(=O)C1CC1
H -1.228 0.875 -2.750
O 0.505 0.267 -0.917
C -0.507 0.376 -0.239
O 2.515 -1.447 2.359
H 1.318 -2.096 -0.742
O 2.617 -3.170 0.379
C 1.889 -2.226 0.185
H -2.442 1.366 0.043
C -1.847 1.479 -2.106
C -1.593 1.308 -0.620
H -2.874 1.610 -2.408
H 2.983 -2.264 2.139
H -1.697 -0.409 1.430
C 0.281 -1.053 1.641
H -1.743 3.462 -1.127
C -0.704 -0.407 1.000
C 1.727 -1.145 1.241
H -0.119 2.690 -1.494
H 2.043 -0.207 0.775
H 0.058 -1.576 2.563
C -1.182 2.569 -1.351

**C=CC/C=C/c1cccc(B(O)O)c1, C11H13BO2**

Rotational constants (GHz): 1.866, 0.240, 0.216

27
C=CC/C=C/c1cccc(B(O)O)c1
H -0.793 -2.887 5.013
H 0.759 -2.324 3.276
H 0.473 -3.133 1.736
H -2.029 -3.076 2.216
C -0.068 -1.079 1.752
C -0.012 2.773 -1.738
C -0.546 2.715 -0.454
H -0.913 1.504 1.266
C 0.117 0.395 -0.268
H -0.077 3.709 -2.281
H -2.511 -3.411 4.575
H 2.113 0.651 -5.119
C 0.061 -2.406 2.439
O 1.222 2.776 -4.561
C -1.261 -2.889 2.960
H 1.101 -0.402 -1.995
C 0.638 0.474 -1.560
C -0.484 1.537 0.274
C -1.539 -3.070 4.250
C 0.589 1.652 -2.315
H -0.431 -0.262 2.366
C 0.224 -0.874 0.463
H 0.596 -1.712 -0.119
B 1.205 1.673 -3.753
H -1.016 3.588 -0.023
H 0.821 3.549 -4.166
O 1.762 0.529 -4.235

**O=N[C@H](CCl)c1ccccc1, C8H8ClNO**

Rotational constants (GHz): 1.986, 0.507, 0.478

19
O=N[C@H](CCl)c1ccccc1
O -0.214 -0.679 3.243
H -1.520 -2.174 0.086
H -2.510 -0.760 -0.329
H -1.485 0.454 1.656
C 1.768 -0.251 -1.471
C -2.001 -1.282 0.475
H 0.763 -1.803 -0.386
Cl -3.240 -1.814 1.642
C 0.839 -0.738 -0.560
N -0.239 -1.185 2.153
H 1.166 3.066 -1.140
C 0.150 1.516 -0.065
C 1.885 1.118 -1.687
H 2.607 1.494 -2.398
C -0.991 -0.367 1.137
C 0.019 0.145 0.146
C 1.076 2.001 -0.982
H 2.401 -0.941 -2.011
H -0.474 2.203 0.491

**FC(F)(F)c1cnoc1CNc1cccc2c1[C@H](Cl)CCCC2, C16H16ClF3N2O**

Rotational constants (GHz): 0.405, 0.174, 0.142

39
FC(F)(F)c1cnoc1CNc1cccc2c1[C@H](Cl)CCCC2
H 3.909 -0.519 1.964
N -0.480 -0.994 -1.428
C 0.088 2.893 -0.010
H 4.783 0.843 1.291
H -2.195 1.064 -1.690
H -1.903 -0.745 -2.930
C 1.079 1.933 0.213
C -1.274 1.294 -1.177
C 2.810 1.332 1.999
C 3.397 -0.029 -0.065
C -0.310 0.312 -0.956
O -3.972 -0.654 -1.646
C -2.935 -1.381 -1.208
C 3.800 0.373 1.347
C 1.949 -0.441 -0.259
C -2.467 -2.871 0.824
H 3.294 1.831 2.839
C 2.283 2.376 1.016
H 4.027 -0.856 -0.397
C -1.707 -1.391 -2.075
F -1.907 -2.238 1.858
H 1.965 0.775 2.408
N -5.031 -0.747 -0.742
Cl 1.517 -1.735 0.965
F -3.222 -3.852 1.332
H -5.249 -1.760 1.038
H 3.573 0.796 -0.760
C -4.600 -1.526 0.211
H -1.816 3.341 -0.881
H -1.563 -2.400 -2.456
H 1.984 3.272 1.560
H 3.089 2.690 0.346
C -1.062 2.584 -0.713
C -3.273 -1.967 -0.029
F -1.476 -3.447 0.127
H -0.112 -1.700 -0.808
H 0.230 3.891 0.382
C 0.899 0.635 -0.289
H 1.875 -0.979 -1.202